Computed geometry and vibrations of COC(=O)[C@@H]1CCC[C@@H]([N+](=O)[O-])[C@]1(Cl)OCCOC(F)(F)F, C11H15ClF3NO6 (gas phase, Å, at the energy minimum)

37
C11H15ClF3NO6
C -0.0629 2.5064 -2.4451
O -0.8331 1.8285 -1.4402
C -0.2481 1.7848 -0.2334
O 0.8207 2.2881 0.0020
C -1.1051 1.0256 0.7621
C -1.2979 1.8010 2.0720
C -0.0398 1.8689 2.9311
C 0.5308 0.4774 3.1835
C 0.7960 -0.2109 1.8580
N 1.4479 -1.5508 2.0654
O 1.0493 -2.2376 2.9931
O 2.3460 -1.8513 1.2970
C -0.4636 -0.3603 0.9975
Cl -1.7003 -1.3731 1.8495
O -0.0584 -0.9702 -0.1772
C -1.0630 -1.3688 -1.1032
C -0.3775 -1.6416 -2.4098
O 0.4210 -2.8186 -2.2447
C 1.3299 -3.0183 -3.2047
F 2.2447 -2.0442 -3.2577
F 1.9461 -4.1581 -2.9692
F 0.7751 -3.0799 -4.4253
H 0.8902 2.0032 -2.5867
H 0.1176 3.5356 -2.1487
H -0.6623 2.4644 -3.3467
H -2.0774 0.8633 0.3017
H -2.0927 1.3023 2.6281
H -1.6531 2.8044 1.8352
H 0.7090 2.4889 2.4409
H -0.2831 2.3380 3.8841
H -0.1567 -0.1305 3.7691
H 1.4676 0.5410 3.7361
H 1.5098 0.3465 1.2554
H -1.7964 -0.5770 -1.2596
H -1.5655 -2.2636 -0.7374
H 0.2558 -0.7986 -2.6838
H -1.1200 -1.8148 -3.1886

Frequencies (harmonic, cm-1): 5, 16, 31, 34, 53, 70, 93, 95, 125, 129, 137, 163, 166, 188, 206, 217, 228, 257, 274, 294, 302, 323, 362, 372, 396, 433, 440, 446, 456, 509, 576, 603, 614, 622, 632, 697, 715, 742, 758, 802, 842, 855, 868, 890, 914, 934, 939, 983, 989, 1011, 1046, 1080, 1093, 1108, 1120, 1133, 1146, 1158, 1174, 1185, 1186, 1206, 1217, 1233, 1263, 1264, 1287, 1296, 1310, 1317, 1334, 1346, 1370, 1377, 1382, 1390, 1402, 1413, 1424, 1457, 1478, 1491, 1496, 1498, 1504, 1508, 1508, 1510, 1614, 1792, 3052, 3058, 3064, 3064, 3067, 3071, 3096, 3104, 3112, 3116, 3122, 3126, 3133, 3152, 3184
Zero-point energy: 732 kJ/mol
Entropy at 298.15 K (vibrations below 60 cm^-1 counted as 60): 645.6 J/(mol K)
Rotational constants (GHz): 0.364, 0.182, 0.149